Computed enthalpies of homolysis (isolated molecules, 298.15 K, machine-learned potential, ±2 kJ/mol):

COCC(COc1ccccc1)OC(C)=O

bond,radicals formed,enthalpy of homolysis (kJ/mol)
C-O,[CH2]C(COC)OC(C)=O + [O]c1ccccc1,282.0
C-O,[CH3] + CC(=O)OC(C[O])COc1ccccc1,349.8
C-C,[CH2]OC + CC(=O)O[CH]COc1ccccc1,360.0
C-O,C[O] + [CH2]C(COc1ccccc1)OC(C)=O,360.2
C-C,COC[CH]OC(C)=O + [CH2]Oc1ccccc1,365.0
C-O,COC[CH]COc1ccccc1 + CC([O])=O,375.5
C-C,COCC(COc1ccccc1)O[C]=O + [CH3],395.8
C-H,CO[CH]C(COc1ccccc1)OC(C)=O + [H],399.4
C-H,COCC([CH]Oc1ccccc1)OC(C)=O + [H],401.6
C-H,[CH2]OCC(COc1ccccc1)OC(C)=O + [H],407.2
C-H,[CH2]C(=O)OC(COC)COc1ccccc1 + [H],412.7
C-H,COC[C](COc1ccccc1)OC(C)=O + [H],416.5
C-O,COCC([O])COc1ccccc1 + C[C]=O,420.5
C-O,COCC(C[O])OC(C)=O + [c]1ccccc1,423.1
C-H,COCC(COc1c[c]ccc1)OC(C)=O + [H],468.7
C-H,COCC(COc1[c]cccc1)OC(C)=O + [H],470.5
C-H,COCC(COc1cc[c]cc1)OC(C)=O + [H],475.6

COCC(C[Si](C)(C)C)OC(C)=O

bond,radicals formed,enthalpy of homolysis (kJ/mol)
C-O,[CH3] + CC(=O)OC(C[O])C[Si](C)(C)C,351.1
C-C,[CH2]OC + CC(=O)O[CH]C[Si](C)(C)C,352.7
C-O,C[O] + [CH2]C(C[Si](C)(C)C)OC(C)=O,361.7
C-O,COC[CH]C[Si](C)(C)C + CC([O])=O,369.5
C-C,COC[CH]OC(C)=O + [CH2][Si](C)(C)C,370.0
C-Si,[CH2]C(COC)OC(C)=O + C[Si](C)C,388.1
C-Si,COCC(C[Si](C)C)OC(C)=O + [CH3],389.0
C-C,COCC(C[Si](C)(C)C)O[C]=O + [CH3],394.3
C-H,CO[CH]C(C[Si](C)(C)C)OC(C)=O + [H],395.2
C-H,[CH2]OCC(C[Si](C)(C)C)OC(C)=O + [H],404.8
C-H,COCC([CH][Si](C)(C)C)OC(C)=O + [H],409.9
C-H,COC[C](C[Si](C)(C)C)OC(C)=O + [H],411.3
C-H,[CH2]C(=O)OC(COC)C[Si](C)(C)C + [H],413.0
C-O,COCC([O])C[Si](C)(C)C + C[C]=O,421.3
C-H,[CH2][Si](C)(C)CC(COC)OC(C)=O + [H],423.7

COCC(OC(C)=O)C(F)(F)F

bond,radicals formed,enthalpy of homolysis (kJ/mol)
C-O,[CH3] + CC(=O)OC(C[O])C(F)(F)F,355.2
C-O,C[O] + [CH2]C(OC(C)=O)C(F)(F)F,358.9
C-C,[CH2]OC + CC(=O)O[CH]C(F)(F)F,362.3
C-O,COC[CH]C(F)(F)F + CC([O])=O,368.4
C-H,CO[CH]C(OC(C)=O)C(F)(F)F + [H],398.2
C-C,COCC(O[C]=O)C(F)(F)F + [CH3],400.7
C-C,COC[CH]OC(C)=O + F[C](F)F,401.9
C-H,[CH2]OCC(OC(C)=O)C(F)(F)F + [H],406.7
C-H,[CH2]C(=O)OC(COC)C(F)(F)F + [H],413.6
C-O,COCC([O])C(F)(F)F + C[C]=O,417.9
C-H,COC[C](OC(C)=O)C(F)(F)F + [H],423.7
C-F,COCC(OC(C)=O)[C](F)F + [F],531.8

COCCC(CC#N)OC(C)=O

bond,radicals formed,enthalpy of homolysis (kJ/mol)
C-C,COCC[CH]OC(C)=O + [CH2]C#N,349.5
C-O,[CH3] + CC(=O)OC(CC#N)CC[O],356.0
C-O,C[O] + [CH2]CC(CC#N)OC(C)=O,361.8
C-C,[CH2]OC + [CH2]C(CC#N)OC(C)=O,373.3
C-O,COCC[CH]CC#N + CC([O])=O,377.8
C-C,[CH2]COC + CC(=O)O[CH]CC#N,388.7
C-H,COCCC([CH]C#N)OC(C)=O + [H],395.9
C-H,CO[CH]CC(CC#N)OC(C)=O + [H],396.6
C-C,COCCC(CC#N)O[C]=O + [CH3],398.5
C-H,[CH2]OCCC(CC#N)OC(C)=O + [H],408.3
C-H,COCC[C](CC#N)OC(C)=O + [H],413.9
C-H,[CH2]C(=O)OC(CC#N)CCOC + [H],414.5
C-O,COCCC([O])CC#N + C[C]=O,421.5
C-H,COC[CH]C(CC#N)OC(C)=O + [H],423.8
C-C,[CH2]C(CCOC)OC(C)=O + [C]#N,509.8

COCCC(OC(C)=O)c1cccs1

bond,radicals formed,enthalpy of homolysis (kJ/mol)
C-O,COCC[CH]c1cccs1 + CC([O])=O,312.6
C-C,[CH2]COC + CC(=O)O[CH]c1cccs1,321.0
C-O,[CH3] + CC(=O)OC(CC[O])c1cccs1,353.7
C-O,C[O] + [CH2]CC(OC(C)=O)c1cccs1,359.6
C-H,COCC[C](OC(C)=O)c1cccs1 + [H],362.1
C-C,[CH2]OC + [CH2]C(OC(C)=O)c1cccs1,368.5
C-C,COCCC(O[C]=O)c1cccs1 + [CH3],392.7
C-H,CO[CH]CC(OC(C)=O)c1cccs1 + [H],399.5
C-H,[CH2]OCCC(OC(C)=O)c1cccs1 + [H],405.5
C-H,[CH2]C(=O)OC(CCOC)c1cccs1 + [H],412.3
C-O,COCCC([O])c1cccs1 + C[C]=O,419.2
C-H,COC[CH]C(OC(C)=O)c1cccs1 + [H],423.0
C-C,COCC[CH]OC(C)=O + [c]1cccs1,447.6
C-H,COCCC(OC(C)=O)c1c[c]cs1 + [H],481.3
C-H,COCCC(OC(C)=O)c1[c]ccs1 + [H],483.9
C-H,COCCC(OC(C)=O)c1cc[c]s1 + [H],489.4

COCCC(S)OC(C)=O

bond,radicals formed,enthalpy of homolysis (kJ/mol)
C-S,COCC[CH]OC(C)=O + [SH],309.1
C-O,[CH3] + CC(=O)OC(S)CC[O],347.7
C-O,COCC[CH]S + CC([O])=O,351.8
C-O,C[O] + [CH2]CC(S)OC(C)=O,357.8
C-C,[CH2]OC + [CH2]C(S)OC(C)=O,362.2
S-H,COCCC([S])OC(C)=O + [H],364.3
C-C,[CH2]COC + CC(=O)O[CH]S,369.0
C-C,COCCC(S)O[C]=O + [CH3],390.1
C-H,[CH2]OCCC(S)OC(C)=O + [H],398.3
C-H,CO[CH]CC(S)OC(C)=O + [H],398.3
C-H,COCC[C](S)OC(C)=O + [H],401.2
C-O,COCCC([O])S + C[C]=O,404.8
C-H,[CH2]C(=O)OC(S)CCOC + [H],412.2
C-H,COC[CH]C(S)OC(C)=O + [H],418.6

COc1ccc(C(CC(F)(F)F)OC(C)=O)cc1

bond,radicals formed,enthalpy of homolysis (kJ/mol)
C-O,[CH3] + CC(=O)OC(CC(F)(F)F)c1ccc([O])cc1,274.8
C-O,COc1ccc([CH]CC(F)(F)F)cc1 + CC([O])=O,320.6
C-C,COc1ccc([CH]OC(C)=O)cc1 + [CH2]C(F)(F)F,331.5
C-H,COc1ccc([C](CC(F)(F)F)OC(C)=O)cc1 + [H],369.8
C-C,COc1ccc(C(CC(F)(F)F)O[C]=O)cc1 + [CH3],396.0
C-H,[CH2]Oc1ccc(C(CC(F)(F)F)OC(C)=O)cc1 + [H],409.5
C-H,[CH2]C(=O)OC(CC(F)(F)F)c1ccc(OC)cc1 + [H],412.8
C-C,[CH2]C(OC(C)=O)c1ccc(OC)cc1 + F[C](F)F,422.4
C-O,COc1ccc(C([O])CC(F)(F)F)cc1 + C[C]=O,422.9
C-C,COc1cc[c]cc1 + CC(=O)O[CH]CC(F)(F)F,427.7
C-O,C[O] + CC(=O)OC(CC(F)(F)F)c1cc[c]cc1,428.3
C-H,COc1ccc(C([CH]C(F)(F)F)OC(C)=O)cc1 + [H],431.8
C-H,COc1c[c]c(C(CC(F)(F)F)OC(C)=O)cc1 + [H],469.8
C-H,COc1[c]cc(C(CC(F)(F)F)OC(C)=O)cc1 + [H],472.1
C-F,COc1ccc(C(C[C](F)F)OC(C)=O)cc1 + [F],531.5

COc1ccc(C(C[N+](=O)[O-])OC(C)=O)cc1

bond,radicals formed,enthalpy of homolysis (kJ/mol)
C-N,[CH2]C(OC(C)=O)c1ccc(OC)cc1 + O=[N+][O-],259.3
C-O,[CH3] + CC(=O)OC(C[N+](=O)[O-])c1ccc([O])cc1,276.7
C-O,COc1ccc([CH]C[N+](=O)[O-])cc1 + CC([O])=O,321.1
C-C,COc1ccc([CH]OC(C)=O)cc1 + [CH2][N+](=O)[O-],324.4
C-H,COc1ccc([C](C[N+](=O)[O-])OC(C)=O)cc1 + [H],370.7
C-C,COc1ccc(C(C[N+](=O)[O-])O[C]=O)cc1 + [CH3],398.1
C-H,[CH2]Oc1ccc(C(C[N+](=O)[O-])OC(C)=O)cc1 + [H],409.4
C-H,[CH2]C(=O)OC(C[N+](=O)[O-])c1ccc(OC)cc1 + [H],412.8
C-H,COc1ccc(C([CH][N+](=O)[O-])OC(C)=O)cc1 + [H],415.4
C-O,COc1ccc(C([O])C[N+](=O)[O-])cc1 + C[C]=O,424.6
C-O,C[O] + CC(=O)OC(C[N+](=O)[O-])c1cc[c]cc1,428.3
C-C,COc1cc[c]cc1 + CC(=O)O[CH]C[N+](=O)[O-],428.8
C-H,COc1c[c]c(C(C[N+](=O)[O-])OC(C)=O)cc1 + [H],469.5
C-H,COc1[c]cc(C(C[N+](=O)[O-])OC(C)=O)cc1 + [H],472.0